**Bond dissociation enthalpies (calculated, gas phase, 298.15 K, some bonds left out, ±1.8 kJ/mol)**

NCC=NN

bond	radicals formed	bond dissociation enthalpy (kJ/mol)
N-H	[NH]CC=NN + [H]	422.3
C-H	NC[C]=NN + [H]	420.7
N-H	[NH]N=CCN + [H]	377.7
C-C	[CH2]N + [CH]=NN	360.2
C-H	N[CH]C=NN + [H]	326.7
C-N	[NH2] + [CH2]C=NN	289.7
N-N	[N]=CCN + [NH2]	258.4

NCC(=O)OCO

bond	radicals formed	bond dissociation enthalpy (kJ/mol)
O-H	NCC(=O)OC[O] + [H]	449.1
N-H	[NH]CC(=O)OCO + [H]	422.1
C-O	[CH2]OC(=O)CN + [OH]	421.1
C-O	NC[C]=O + [O]CO	412.2
C-H	NCC(=O)O[CH]O + [H]	410.7
C-C	[CH2]N + O=[C]OCO	366.8
C-N	[NH2] + [CH2]C(=O)OCO	344.4
C-H	N[CH]C(=O)OCO + [H]	334.7

CC=CC(=O)CC(C)C

bond	radicals formed	bond dissociation enthalpy (kJ/mol)
C-H	CC=[C]C(=O)CC(C)C + [H]	459.5
C-H	C[C]=CC(=O)CC(C)C + [H]	448.8
C-C	[CH3] + [CH]=CC(=O)CC(C)C	426.5
C-H	[CH2]C(C)CC(=O)C=CC + [H]	425.4
C-H	CC=CC(=O)C[C](C)C + [H]	404.4
C-C	[CH]=CC + CC(C)C[C]=O	404.0
C-H	CC=CC(=O)[CH]C(C)C + [H]	382.9
C-C	C[CH]CC(=O)C=CC + [CH3]	369.9
C-H	[CH2]C=CC(=O)CC(C)C + [H]	354.7
C-C	CC=C[C]=O + [CH2]C(C)C	348.2
C-C	[CH2]C(=O)C=CC + C[CH]C	343.5

C=CC1CO1

bond	radicals formed	bond dissociation enthalpy (kJ/mol)
C-H	[CH]=CC1CO1 + [H]	469.6
C-H	C=[C]C1CO1 + [H]	458.0
C-C	[CH]=C + [CH]1CO1	449.6
C-H	C=CC1[CH]O1 + [H]	431.9
C-H	C=C[C]1CO1 + [H]	391.1